Computed vibrations (isolated molecules, harmonic)

**CC(C)CC#CC=O, C7H10O**

Harmonic vibrations (cm^-1): 22, 64, 71, 174, 186, 232, 256, 341, 350, 378, 393, 502, 649, 788, 835, 888, 941, 981, 982, 999, 1097, 1135, 1160, 1218, 1261, 1322, 1373, 1382, 1412, 1419, 1428, 1470, 1494, 1503, 1514, 1518, 1722, 2278, 2985, 3032, 3033, 3035, 3044, 3081, 3109, 3112, 3115, 3118
Zero-point energy: 4.116 eV
Entropy at 298.15 K (vibrations below 60 cm^-1 counted as 60): 405.8 J/(mol K)
Rotational constants (GHz): 3.759, 0.924, 0.886

**CC(C)CC#CO, C6H10O**

Harmonic vibrations (cm^-1): 63, 70, 88, 218, 241, 259, 294, 332, 372, 393, 416, 476, 790, 835, 885, 934, 972, 979, 1138, 1154, 1204, 1227, 1270, 1292, 1326, 1374, 1385, 1408, 1422, 1478, 1495, 1500, 1510, 1517, 2365, 3023, 3026, 3028, 3036, 3070, 3098, 3104, 3112, 3123, 3823
Zero-point energy: 3.975 eV
Entropy at 298.15 K (vibrations below 60 cm^-1 counted as 60): 389.5 J/(mol K)
Rotational constants (GHz): 6.992, 1.109, 1.005

**CCC#CC(=O)O, C5H6O2**

Harmonic vibrations (cm^-1): 6, 82, 124, 193, 234, 372, 438, 514, 594, 601, 719, 768, 784, 950, 1078, 1103, 1111, 1208, 1296, 1356, 1389, 1421, 1481, 1506, 1514, 1792, 2310, 3052, 3055, 3090, 3137, 3140, 3766
Zero-point energy: 2.739 eV
Entropy at 298.15 K (vibrations below 60 cm^-1 counted as 60): 367.1 J/(mol K)
Rotational constants (GHz): 8.027, 1.094, 0.976